Calculated positions (Å) and forces (eV/Å, ±0.009), one bond to hydrogen stretched or pressed. Atoms in the order of the SMILES, hydrogens last

molecule                     bond     relaxed length (Å)  length (Å)  force on H, away from its neighbour (eV/Å)  energy above the relaxed shape (eV)
C=C[C@H](N/C=C\Cc1ccccc1)SC  C13–H29  1.082               1.298       -4.167                                      0.548
CC(C)(C)C[C@](O)(C#N)C(N)=O  C3–H17   1.091               1.309       -3.915                                      0.524
C#CC/C=N\OC(=O)CC(F)(F)F     C4–H17   1.082               0.952       6.674                                       0.381
O=CC[C@H]([SiH3])CCc1ccccc1  C11–H27  1.081               1.406       -4.760                                      1.043

C=C[C@H](N/C=C\Cc1ccccc1)SC:

atom  x (Å)   y (Å)   z (Å)   Fx (eV/Å)  Fy (eV/Å)  Fz (eV/Å)
C1    -0.818  -0.914  -3.124  -0.006     -0.018     -0.011
C2    -0.371  -2.126  -2.793  -0.010     0.021      -0.027
C3    0.356   -2.470  -1.532  0.019      -0.007     0.016
N4    0.202   -1.440  -0.528  0.008      -0.027     -0.026
C5    0.696   -1.684  0.751   -0.017     -0.032     0.047
C6    0.175   -1.207  1.889   -0.009     -0.003     -0.012
C7    -1.083  -0.394  1.980   -0.004     -0.025     0.041
C8    -0.883  1.106   1.893   0.141      -0.194     -0.136
C9    -1.662  1.963   2.668   0.000      0.025      -0.014
C10   -1.524  3.343   2.566   0.004      0.044      0.004
C11   -0.598  3.887   1.683   -0.044     -0.054     0.055
C12   0.190   3.040   0.910   0.140      -0.101     -0.141
C13   0.050   1.660   1.017   2.165      -2.157     -2.056
S14   2.114   -2.796  -1.909  -0.002     -0.003     0.008
C15   2.617   -1.161  -2.465  0.010      -0.002     -0.027
H16   -0.692  -0.057  -2.478  0.008      0.006      0.006
H17   -1.319  -0.756  -4.068  0.009      0.002      0.012
H18   -0.489  -2.953  -3.481  -0.005     0.003      0.004
H19   0.011   -3.450  -1.182  0.000      -0.012     0.003
H20   -0.725  -1.040  -0.541  -0.014     0.010      0.001
H21   1.609   -2.264  0.762   0.017      -0.006     -0.007
H22   0.717   -1.402  2.804   0.001      0.006      -0.004
H23   -1.591  -0.619  2.919   0.002      0.001      -0.015
H24   -1.779  -0.696  1.190   -0.001     0.003      -0.004
H25   -2.383  1.545   3.360   0.013      -0.001     -0.014
H26   -2.135  3.991   3.179   0.000      -0.002     -0.002
H27   -0.487  4.959   1.603   0.011      -0.002     -0.010
H28   0.917   3.454   0.227   -0.003     0.007      0.002
H29   0.800   0.877   0.303   -2.419     2.506      2.287
H30   3.686   -1.220  -2.658  -0.013     0.000      0.008
H31   2.097   -0.883  -3.378  -0.005     0.006      0.008
H32   2.427   -0.426  -1.687  0.002      0.004      0.004

CC(C)(C)C[C@](O)(C#N)C(N)=O:

atom  x (Å)   y (Å)   z (Å)   Fx (eV/Å)  Fy (eV/Å)  Fz (eV/Å)
C1    1.280   -1.866  -0.258  0.008      -0.013     -0.002
C2    0.708   -0.816  0.695   0.231      -0.138     0.116
C3    1.786   0.210   1.033   2.471      -1.594     1.472
C4    0.269   -1.521  1.980   -0.028     -0.032     0.019
C5    -0.558  -0.165  0.106   0.000      0.064      -0.004
C6    -0.386  0.909   -0.988  0.000      0.003      -0.031
O7    0.517   0.541   -1.988  0.014      0.008      0.030
C8    0.020   2.202   -0.395  0.008      0.024      0.024
N9    0.221   3.227   0.101   0.001      -0.028     -0.012
C10   -1.769  1.106   -1.660  -0.016     0.001      -0.027
N11   -2.706  1.763   -0.953  -0.033     0.001      -0.017
O12   -1.952  0.604   -2.752  0.001      0.001      0.016
H13   0.526   -2.614  -0.507  -0.014     0.002      -0.006
H14   1.636   -1.415  -1.180  0.001      -0.002     -0.003
H15   2.114   -2.381  0.223   -0.009     0.017      0.002
H16   1.413   0.980   1.708   0.144      -0.076     0.117
H17   2.788   -0.393  1.622   -2.982     1.830      -1.757
H18   2.172   0.696   0.137   0.170      -0.091     0.065
H19   1.106   -2.067  2.416   -0.004     0.019      -0.022
H20   -0.533  -2.235  1.782   0.001      0.007      -0.006
H21   -0.089  -0.803  2.719   0.001      0.005      0.000
H22   -1.137  0.290   0.914   -0.003     0.001      0.002
H23   -1.181  -0.954  -0.325  0.018      -0.007     0.015
H24   -0.039  0.336   -2.758  -0.013     -0.004     -0.011
H25   -3.591  1.931   -1.399  0.031      -0.003     0.018
H26   -2.445  2.337   -0.172  0.001      0.006      0.001

C#CC/C=N\OC(=O)CC(F)(F)F:

atom  x (Å)   y (Å)   z (Å)   Fx (eV/Å)  Fy (eV/Å)  Fz (eV/Å)
C1    -0.368  4.518   -2.313  0.002      -0.021     0.018
C2    -0.382  3.599   -1.534  0.005      0.012      -0.025
C3    -0.390  2.470   -0.611  -0.022     -0.047     0.096
C4    0.097   1.206   -1.258  -1.897     0.022      6.155
N5    0.184   0.068   -0.692  -0.048     -0.026     0.196
O6    -0.253  0.179   0.650   0.028      -0.057     -0.043
C7    -0.189  -0.998  1.352   0.002      0.029      -0.039
O8    -0.545  -0.984  2.488   -0.010     -0.003     0.042
C9    0.333   -2.197  0.603   0.050      -0.011     -0.003
C10   0.376   -3.439  1.458   0.020      0.014      0.010
F11   0.850   -4.458  0.724   0.004      -0.003     0.000
F12   -0.829  -3.797  1.897   -0.021     -0.007     0.008
F13   1.180   -3.305  2.511   -0.009     -0.002     -0.016
H14   -0.361  5.336   -2.988  0.000      0.008      -0.011
H15   -1.395  2.302   -0.220  0.013      0.014      0.000
H16   0.233   2.683   0.260   -0.013     0.011      -0.001
H17   0.374   1.211   -2.169  1.938      0.067      -6.386
H18   -0.290  -2.396  -0.266  -0.011     0.000      -0.014
H19   1.336   -1.999  0.230   -0.030     -0.001     0.012

O=CC[C@H]([SiH3])CCc1ccccc1:

atom  x (Å)   y (Å)   z (Å)   Fx (eV/Å)  Fy (eV/Å)  Fz (eV/Å)
O1    -1.271  -2.634  0.927   0.002      -0.004     0.003
C2    -2.097  -2.605  0.048   -0.002     -0.011     -0.012
C3    -2.269  -1.474  -0.934  -0.012     0.004      0.035
C4    -1.204  -0.383  -0.836  0.008      -0.015     -0.035
Si5   -1.791  1.158   -1.735  0.001      0.015      0.014
C6    0.146   -0.905  -1.349  -0.001     -0.006     0.029
C7    1.313   0.064   -1.148  0.025      -0.015     0.017
C8    1.499   0.512   0.281   -0.007     -0.005     -0.040
C9    1.500   -0.407  1.332   0.002      0.092      -0.033
C10   1.677   0.015   2.644   0.041      0.002      0.380
C11   1.858   1.365   2.929   0.497      1.221      3.829
C12   1.857   2.289   1.892   0.056      0.215      0.305
C13   1.675   1.862   0.580   -0.014     -0.086     0.014
H14   -2.812  -3.440  -0.072  0.007      0.013      0.001
H15   -2.305  -1.911  -1.937  0.001      -0.011     -0.022
H16   -3.278  -1.085  -0.755  -0.004     0.005      -0.001
H17   -1.090  -0.123  0.220   0.003      0.008      0.024
H18   -0.875  2.303   -1.554  -0.005     -0.007     -0.002
H19   -1.904  0.868   -3.182  0.003      0.002      0.002
H20   -3.126  1.536   -1.225  0.001      -0.004     -0.008
H21   0.064   -1.137  -2.415  0.000      -0.003     -0.013
H22   0.371   -1.846  -0.843  -0.003     0.011      -0.013
H23   1.180   0.947   -1.775  0.000      0.015      -0.013
H24   2.228   -0.422  -1.497  -0.015     0.004      0.007
H25   1.337   -1.457  1.131   0.004      0.004      0.029
H26   1.667   -0.711  3.444   -0.001     -0.003     -0.014
H27   2.032   1.790   4.258   -0.587     -1.437     -4.500
H28   1.991   3.341   2.101   -0.003     -0.005     -0.015
H29   1.666   2.588   -0.225  0.006      0.002      0.034